Reaction enthalpies from bond strengths (computed, gas phase, 298.15 K, bond dissociation enthalpies in kJ/mol, machine-learned potential, ±2 kJ/mol)

CCNC[N+](=O)[O-] + C -> CC[N+](=O)[O-] + CCN: ΔH 8.6 kJ/mol
  broken: C-N in CCNC[N+](=O)[O-] 367.8, C-H in C 438.0
  formed: C-C in CC[N+](=O)[O-] 381.0, N-H in CCN 416.2

CN(C)CNCC(=O)O + CCl -> CCN(C)C + O=C(O)CNCl: ΔH 92.9 kJ/mol
  broken: C-N in CN(C)CNCC(=O)O 329.3, C-Cl in CCl 349.7
  formed: C-C in CCN(C)C 339.8, N-Cl in O=C(O)CNCl 246.3